## Conformers of C#CC/C=C/C=N/c1ccc(F)cc1 (calculated, gas phase, atoms numbered as in the SMILES, hydrogens last, from a machine-learned potential, ±0.4 kJ/mol)

conformer: shape | relative energy (kJ/mol)
1: C2-C3-C4-C5 -125°; C4-C5-C6-N7 180°; C6-N7-C8-C9 -42° | 0.00
2: C2-C3-C4-C5 0°; C4-C5-C6-N7 -180°; C6-N7-C8-C9 -93° | 4.58
3: C2-C3-C4-C5 -124°; C4-C5-C6-N7 12°; C6-N7-C8-C9 -140° | 11.29
4: C2-C3-C4-C5 0°; C4-C5-C6-N7 1°; C6-N7-C8-C9 -92° | 13.83